**Calculated conformers (isolated molecules, atoms numbered as in the SMILES, hydrogens last, machine-learned potential, ±0.1 kcal/mol)**

**FC(F)(F)C1=C[C@@H]1C1CCC1**

conformer,shape,energy above the lowest (kcal/mol)
1,F1-C2-C5-C6 121°; C6-C7-C8-C9 -142°,0.00
2,F1-C2-C5-C6 120°; C6-C7-C8-C9 84°,0.22
3,F1-C2-C5-C6 0°; C6-C7-C8-C9 -154°,0.23
4,F1-C2-C5-C6 116°; C6-C7-C8-C9 -56°,1.18
5,F1-C2-C5-C6 121°; C6-C7-C8-C9 -158°,1.25

**CC(=O)[C@@H]1CCC=C1c1ccc(C(F)(F)F)cc1**

conformer,shape,energy above the lowest (kcal/mol)
1,C1-C2-C4-C5 62°; C7-C8-C9-C10 -173°; C11-C12-C13-F14 113°,0.00
2,C1-C2-C4-C5 68°; C7-C8-C9-C10 2°; C11-C12-C13-F14 23°,0.04
3,C1-C2-C4-C5 65°; C7-C8-C9-C10 -173°; C11-C12-C13-F14 -77°,0.05
4,C1-C2-C4-C5 61°; C7-C8-C9-C10 154°; C11-C12-C13-F14 -29°,0.34
5,C1-C2-C4-C5 -91°; C7-C8-C9-C10 -159°; C11-C12-C13-F14 -89°,1.14

**O=[N+]([O-])c1ccc(CP(=O)(O)O)cc1**

conformer,shape,energy above the lowest (kcal/mol)
1,O1-N2-C4-C5 1°; C6-C7-C8-P9 74°; C7-C8-P9-O10 -61°; C8-P9-O11-H19 158°; C8-P9-O12-H20 -114°,0.00
2,O1-N2-C4-C5 180°; C6-C7-C8-P9 67°; C7-C8-P9-O10 -62°; C8-P9-O11-H19 -114°; C8-P9-O12-H20 160°,0.01
3,O1-N2-C4-C5 0°; C6-C7-C8-P9 90°; C7-C8-P9-O10 -180°; C8-P9-O11-H19 146°; C8-P9-O12-H20 -139°,0.93
4,O1-N2-C4-C5 -180°; C6-C7-C8-P9 91°; C7-C8-P9-O10 -176°; C8-P9-O11-H19 147°; C8-P9-O12-H20 67°,1.94

**CSN1CCO[C@@H](N)C1**

conformer,shape,energy above the lowest (kcal/mol)
1,C1-S2-N3-C4 -67°; O6-C7-N8-H18 56°; S2 on N3 equatorial; N8 on C7 equatorial,0.00
2,C1-S2-N3-C4 118°; O6-C7-N8-H18 58°; S2 on N3 equatorial; N8 on C7 equatorial,1.10
3,C1-S2-N3-C4 -117°; O6-C7-N8-H18 58°; S2 on N3 axial; N8 on C7 equatorial,2.26
4,C1-S2-N3-C4 -67°; O6-C7-N8-H18 -56°; S2 on N3 equatorial; N8 on C7 equatorial,3.66
5,C1-S2-N3-C4 -68°; O6-C7-N8-H18 -166°; S2 on N3 equatorial; N8 on C7 equatorial,3.86

**O=C(c1nnco1)[C@@H]1CCCC[C@@H]1Oc1cccc(Cl)c1**

conformer,shape,energy above the lowest (kcal/mol)
1,O1-C2-C3-N4 -168°; O1-C2-C8-C9 4°; C12-C13-O14-C15 81°; C13-O14-C15-C16 0°; C2 on C8 equatorial; O14 on C13 axial,0.00
2,O1-C2-C3-N4 -171°; O1-C2-C8-C9 44°; C12-C13-O14-C15 80°; C13-O14-C15-C16 -180°; C2 on C8 axial; O14 on C13 equatorial,2.14
3,O1-C2-C3-N4 165°; O1-C2-C8-C9 122°; C12-C13-O14-C15 86°; C13-O14-C15-C16 -5°; C2 on C8 equatorial; O14 on C13 axial,2.34
4,O1-C2-C3-N4 -174°; O1-C2-C8-C9 60°; C12-C13-O14-C15 77°; C13-O14-C15-C16 5°; C2 on C8 axial; O14 on C13 equatorial,2.43
5,O1-C2-C3-N4 164°; O1-C2-C8-C9 125°; C12-C13-O14-C15 86°; C13-O14-C15-C16 67°; C2 on C8 equatorial; O14 on C13 axial,2.91

**O=C(c1nnco1)[C@@H]1CCCC[C@H]1Oc1cccc(Cl)c1**

conformer,shape,energy above the lowest (kcal/mol)
1,O1-C2-C3-N4 -165°; O1-C2-C8-C9 39°; C12-C13-O14-C15 -158°; C13-O14-C15-C16 29°; C2 on C8 equatorial; O14 on C13 equatorial,0.00
2,O1-C2-C3-N4 -176°; O1-C2-C8-C9 65°; C12-C13-O14-C15 -79°; C13-O14-C15-C16 -3°; C2 on C8 equatorial; O14 on C13 equatorial,0.32
3,O1-C2-C3-N4 170°; O1-C2-C8-C9 -105°; C12-C13-O14-C15 -80°; C13-O14-C15-C16 178°; C2 on C8 equatorial; O14 on C13 equatorial,0.50
4,O1-C2-C3-N4 167°; O1-C2-C8-C9 -103°; C12-C13-O14-C15 -83°; C13-O14-C15-C16 1°; C2 on C8 equatorial; O14 on C13 equatorial,0.61
5,O1-C2-C3-N4 -179°; O1-C2-C8-C9 88°; C12-C13-O14-C15 -86°; C13-O14-C15-C16 125°; C2 on C8 equatorial; O14 on C13 equatorial,0.67